**Calculated reaction enthalpies from bond strengths (isolated molecules, 298.15 K, bond dissociation enthalpies in kJ/mol, ±2 kJ/mol)**

CC(C)C(C)(C)CCO + O → OO + CCC(C)(C)C(C)C
Broken: O-C in CC(C)C(C)(C)CCO 388.3, O-H in O 496.4
Formed: O-O in OO 209.5, C-H in CCC(C)(C)C(C)C 421.2
ΔH = 884.7 - 630.7 = 254.0 kJ/mol

CC(C)CC(C)(C)C=O + ClCl → CC(C)(Cl)C=O + CC(C)CCl
Broken: C-C in CC(C)CC(C)(C)C=O 312.3, Cl-Cl in ClCl 242.0
Formed: C-Cl in CC(C)(Cl)C=O 300.7, C-Cl in CC(C)CCl 357.7
ΔH = 554.3 - 658.4 = -104.1 kJ/mol

CC(C)CC(C)(C)F + [H][H] → CCCC(C)(C)F + C
Broken: C-C in CC(C)CC(C)(C)F 364.1, H-H in [H][H] 435.4
Formed: C-H in CCCC(C)(C)F 411.9, C-H in C 438.0
ΔH = 799.5 - 849.9 = -50.4 kJ/mol

CC(C)CC(C)(C)N + BrBr → CC(C)(N)CBr + CC(C)Br
Broken: C-C in CC(C)CC(C)(C)N 355.5, Br-Br in BrBr 192.5
Formed: C-Br in CC(C)(N)CBr 301.9, C-Br in CC(C)Br 297.8
ΔH = 548.0 - 599.7 = -51.7 kJ/mol

CCC(C)(C)CC(C)C + OO → CC(C)CC(C)(C)CO + CO
Broken: C-C in CCC(C)(C)CC(C)C 367.9, O-O in OO 209.5
Formed: C-O in CC(C)CC(C)(C)CO 392.3, C-O in CO 384.1
ΔH = 577.4 - 776.4 = -199.0 kJ/mol